# Conformers (computed, gas phase, atoms numbered as in the SMILES, hydrogens last, machine-learned potential, ±0.4 kJ/mol)

## CO/C(CC#N)=N\Cc1ccc(C#N)cc1

conformer,shape,relative energy (kJ/mol)
1,C1-O2-C3-C4 8°; O2-C3-C4-C5 67°; C3-N7-C8-C9 176°; N7-C8-C9-C10 -164°,0.00
2,C1-O2-C3-C4 8°; O2-C3-C4-C5 67°; C3-N7-C8-C9 83°; N7-C8-C9-C10 68°,1.46
3,C1-O2-C3-C4 4°; O2-C3-C4-C5 68°; C3-N7-C8-C9 85°; N7-C8-C9-C10 68°,1.60
4,C1-O2-C3-C4 -6°; O2-C3-C4-C5 -67°; C3-N7-C8-C9 82°; N7-C8-C9-C10 66°,2.35
5,C1-O2-C3-C4 -2°; O2-C3-C4-C5 -70°; C3-N7-C8-C9 75°; N7-C8-C9-C10 36°,2.74

## CC(=O)[C@@H]1SCC[C@@H]2CN[C@@H]21

conformer,shape,relative energy (kJ/mol)
1,C1-C2-C4-S5 -51°,0.00
2,C1-C2-C4-S5 36°,2.81
3,C1-C2-C4-S5 70°,6.83
4,C1-C2-C4-S5 -158°,8.22
5,C1-C2-C4-S5 38°,11.11

## CC(=O)[C@@H]1SCC[C@@H]2CN[C@H]21

conformer,shape,relative energy (kJ/mol)
1,C1-C2-C4-S5 -68°; C2 on C4 equatorial; C9 on C8 equatorial; N10 on C11 equatorial,0.00
2,C1-C2-C4-S5 -76°,6.97
3,C1-C2-C4-S5 77°; C2 on C4 equatorial; C9 on C8 equatorial; N10 on C11 equatorial,7.96
4,C1-C2-C4-S5 75°; C2 on C4 equatorial; C9 on C8 equatorial; N10 on C11 equatorial,17.22
5,C1-C2-C4-S5 -84°; C2 on C4 equatorial; C9 on C8 equatorial; N10 on C11 equatorial,23.88

## CC(=O)[C@@H]1SCC[C@H]2CN[C@@H]21

conformer,shape,relative energy (kJ/mol)
1,C1-C2-C4-S5 -152°; C2 on C4 axial; C9 on C8 equatorial; N10 on C11 equatorial,0.00
2,C1-C2-C4-S5 -61°; C2 on C4 axial; C9 on C8 equatorial; N10 on C11 equatorial,11.34
3,C1-C2-C4-S5 35°; C2 on C4 axial; C9 on C8 equatorial; N10 on C11 equatorial,13.32
4,C1-C2-C4-S5 59°,19.70
5,C1-C2-C4-S5 -151°,21.72

## CC(=O)N[C@@H](CS)N=O

conformer,shape,relative energy (kJ/mol)
1,C1-C2-N4-C5 -177°; C2-N4-C5-C6 75°; N4-C5-C6-S7 57°; C5-C6-S7-H17 76°; N4-C5-N8-O9 -6°,0.00
2,C1-C2-N4-C5 175°; C2-N4-C5-C6 77°; N4-C5-C6-S7 58°; C5-C6-S7-H17 -72°; N4-C5-N8-O9 -2°,0.38
3,C1-C2-N4-C5 175°; C2-N4-C5-C6 105°; N4-C5-C6-S7 -55°; C5-C6-S7-H17 -38°; N4-C5-N8-O9 -8°,7.38
4,C1-C2-N4-C5 174°; C2-N4-C5-C6 78°; N4-C5-C6-S7 -167°; C5-C6-S7-H17 80°; N4-C5-N8-O9 1°,7.81

## CC(=O)Oc1cc(CF)on1

conformer,shape,relative energy (kJ/mol)
1,C1-C2-O4-C5 179°; C2-O4-C5-C6 -32°; C6-C7-C8-F9 -97°,0.00
2,C1-C2-O4-C5 -180°; C2-O4-C5-C6 -1°; C6-C7-C8-F9 98°,0.54
3,C1-C2-O4-C5 -15°; C2-O4-C5-C6 134°; C6-C7-C8-F9 -3°,17.08
4,C1-C2-O4-C5 0°; C2-O4-C5-C6 178°; C6-C7-C8-F9 1°,21.36